# Deprotonation enthalpies (computed, gas phase, 298.15 K, machine-learned potential, ±3 kJ/mol)

## CNC(=O)C(N)C(=O)OC

ion formed: atom, deprotonation enthalpy (kJ/mol)
- CNC(=O)[C-](N)C(=O)OC: C, 1455.7
- C[N-]C(=O)C(N)C(=O)OC: N, 1472.9
- CNC(=O)C([NH-])C(=O)OC: N, 1563.0

## COc1[nH]c(C=Nc2nnon2)c2c1C1CCCCCC1C2

- COc1[n-]c(C=Nc2nnon2)c2c1C1CCCCCC1C2: N, 1372.2

## C#Cc1ccccc1OC(=O)C1(C#N)CCC1

- [C-]#Cc1ccccc1OC(=O)C1(C#N)CCC1: C, 1496.4